Enthalpies of homolysis of CN(C)CC(=O)OCc1ccccc1 (calculated, gas phase, 298.15 K, some bonds left out, machine-learned potential, ±2 kJ/mol):

| bond | radicals formed | enthalpy of homolysis (kJ/mol) |
| --- | --- | --- |
| C-N | methyl radical ([CH3]) + C[N]CC(=O)OCc1ccccc1 | 335 |
| C-N | C[N]C + [CH2]C(=O)OCc1ccccc1 | 311 |
| C-C | [CH2]N(C)C + O=[C]OCc1ccccc1 | 349 |
| C-O | CN(C)C[C]=O + [O]Cc1ccccc1 | 410 |
| C-C | [CH2]OC(=O)CN(C)C + phenyl radical ([c]1ccccc1) | 426 |
| C-H | [CH2]N(C)CC(=O)OCc1ccccc1 + hydrogen atom ([H]) | 388 |
| C-H | CN(C)[CH]C(=O)OCc1ccccc1 + hydrogen atom ([H]) | 340 |
| C-H | CN(C)CC(=O)O[CH]c1ccccc1 + hydrogen atom ([H]) | 364 |
| C-H | CN(C)CC(=O)OCc1[c]cccc1 + hydrogen atom ([H]) | 472 |
| C-H | CN(C)CC(=O)OCc1c[c]ccc1 + hydrogen atom ([H]) | 471 |
| C-H | CN(C)CC(=O)OCc1cc[c]cc1 + hydrogen atom ([H]) | 472 |